Bond lengths and angles of C(=N/c1n[nH]cc1O[C@@H]1CCNC1)/[C@@H]1CCCSOC1 (calculated, gas phase, atoms numbered as in the SMILES, hydrogens last):

| bond | length (Å) |
| --- | --- |
| C1=N2 | 1.275 |
| N2-C3 | 1.399 |
| C3:N4 | 1.331 |
| N4:N5 | 1.346 |
| N5:C6 | 1.353 |
| C6:C7 | 1.376 |
| C7-O8 | 1.359 |
| O8-C9 | 1.448 |
| C9-C10 | 1.527 |
| C10-C11 | 1.550 |
| C11-N12 | 1.469 |
| N12-C13 | 1.462 |
| C1-C14 | 1.516 |
| C14-C15 | 1.546 |
| C15-C16 | 1.529 |
| C16-C17 | 1.520 |
| C17-S18 | 1.795 |
| S18-O19 | 1.657 |
| O19-C20 | 1.431 |
| C7:C3 | 1.418 |
| C13-C9 | 1.526 |
| C20-C14 | 1.527 |

| angle | value (degrees) |
| --- | --- |
| N2-C1-C14 | 128.6 |
| C1-N2-C3 | 119.8 |
| N2-C3-N4 | 122.8 |
| N2-C3-C7 | 126.0 |
| N4-C3-C7 | 111.1 |
| C3-N4-N5 | 104.5 |
| N4-N5-C6 | 113.4 |
| N5-C6-C7 | 106.0 |
| C6-C7-O8 | 126.3 |
| C6-C7-C3 | 105.0 |
| O8-C7-C3 | 128.6 |
| C7-O8-C9 | 113.9 |
| O8-C9-C10 | 106.4 |
| O8-C9-C13 | 109.7 |